## Calculated bonds broken and formed (isolated molecules, 298.15 K, bond dissociation enthalpies in kcal/mol, ±0.5 kcal/mol)

C#CCC=C=CC + ammonia, N -> C#CCC=C=CN + methane, C
Broken: C-C in C#CCC=C=CC 79.9, N-H in ammonia, N 107.2
Formed: C-N in C#CCC=C=CN 77.6, C-H in methane, C 104.7
ΔH = 187.1 - 182.3 = 4.8 kcal/mol